**Effects of one substituent, calculated (isolated molecules, 298.15 K, machine-learned potential, ±2 kJ/mol)**

Bond dissociation enthalpy:

{"substituent": "vinyl", "molecule": "C=CCC(C)N", "product": "C=C[CH]C(C)N + [H]", "bond_dissociation_enthalpy_kj_per_mol": 368}
{"substituent": "amino", "molecule": "CC(N)CN", "product": "CC(N)[CH]N + [H]", "bond_dissociation_enthalpy_kj_per_mol": 385}
{"substituent": "cyano", "molecule": "CC(N)CC#N", "product": "CC(N)[CH]C#N + [H]", "bond_dissociation_enthalpy_kj_per_mol": 394}
{"substituent": "methoxy", "molecule": "COCC(C)N", "product": "CO[CH]C(C)N + [H]", "bond_dissociation_enthalpy_kj_per_mol": 403}
{"substituent": "trimethylsilyl", "molecule": "CC(N)C[Si](C)(C)C", "product": "CC(N)[CH][Si](C)(C)C + [H]", "bond_dissociation_enthalpy_kj_per_mol": 410}
{"substituent": "carboxymethyl", "molecule": "CC(N)CCC(=O)O", "product": "CC(N)[CH]CC(=O)O + [H]", "bond_dissociation_enthalpy_kj_per_mol": 411}
{"substituent": "chloro", "molecule": "CC(N)CCl", "product": "CC(N)[CH]Cl + [H]", "bond_dissociation_enthalpy_kj_per_mol": 412}
{"substituent": "2-hydroxyethyl", "molecule": "CC(N)CCCO", "product": "CC(N)[CH]CCO + [H]", "bond_dissociation_enthalpy_kj_per_mol": 412}
{"substituent": "acetoxy", "molecule": "CC(=O)OCC(C)N", "product": "CC(=O)O[CH]C(C)N + [H]", "bond_dissociation_enthalpy_kj_per_mol": 413}
{"substituent": "methyl", "molecule": "CCC(C)N", "product": "C[CH]C(C)N + [H]", "bond_dissociation_enthalpy_kj_per_mol": 415}
{"substituent": "isopropyl", "molecule": "CC(C)CC(C)N", "product": "CC(C)[CH]C(C)N + [H]", "bond_dissociation_enthalpy_kj_per_mol": 418}
{"substituent": "methylsulfonyl", "molecule": "CC(N)CS(C)(=O)=O", "product": "CC(N)[CH]S(C)(=O)=O + [H]", "bond_dissociation_enthalpy_kj_per_mol": 420}
{"substituent": "methoxymethyl", "molecule": "COCCC(C)N", "product": "COC[CH]C(C)N + [H]", "bond_dissociation_enthalpy_kj_per_mol": 423}
{"substituent": "fluoromethyl", "molecule": "CC(N)CCF", "product": "CC(N)[CH]CF + [H]", "bond_dissociation_enthalpy_kj_per_mol": 423}
{"substituent": "hydroxymethyl", "molecule": "CC(N)CCO", "product": "CC(N)[CH]CO + [H]", "bond_dissociation_enthalpy_kj_per_mol": 423}
{"substituent": "cyanomethyl", "molecule": "CC(N)CCC#N", "product": "CC(N)[CH]CC#N + [H]", "bond_dissociation_enthalpy_kj_per_mol": 424}
{"substituent": "trifluoromethyl", "molecule": "CC(N)CC(F)(F)F", "product": "CC(N)[CH]C(F)(F)F + [H]", "bond_dissociation_enthalpy_kj_per_mol": 428}
{"substituent": "H", "molecule": "CC(C)N", "product": "[CH2]C(C)N + [H]", "bond_dissociation_enthalpy_kj_per_mol": 428}

Deprotonation enthalpy:

{"substituent": "nitro", "molecule": "CC(C)(C)CC(N)C[N+](=O)[O-]", "product": "CC(C)(C)CC(N)[CH-][N+](=O)[O-]", "deprotonation_enthalpy_kj_per_mol": 1464}
{"substituent": "formyl", "molecule": "CC(C)(C)CC(N)CC=O", "product": "CC(C)(C)CC(N)[CH-]C=O", "deprotonation_enthalpy_kj_per_mol": 1495}
{"substituent": "acetyl", "molecule": "CC(=O)CC(N)CC(C)(C)C", "product": "CC(=O)[CH-]C(N)CC(C)(C)C", "deprotonation_enthalpy_kj_per_mol": 1505}
{"substituent": "methylsulfonyl", "molecule": "CC(C)(C)CC(N)CS(C)(=O)=O", "product": "CC(C)(C)CC(N)[CH-]S(C)(=O)=O", "deprotonation_enthalpy_kj_per_mol": 1518}
{"substituent": "carboxy", "molecule": "CC(C)(C)CC(N)CC(=O)O", "product": "CC(C)(C)CC(N)[CH-]C(=O)O", "deprotonation_enthalpy_kj_per_mol": 1528}
{"substituent": "methoxycarbonyl", "molecule": "COC(=O)CC(N)CC(C)(C)C", "product": "COC(=O)[CH-]C(N)CC(C)(C)C", "deprotonation_enthalpy_kj_per_mol": 1537}
{"substituent": "cyano", "molecule": "CC(C)(C)CC(N)CC#N", "product": "CC(C)(C)CC(N)[CH-]C#N", "deprotonation_enthalpy_kj_per_mol": 1546}
{"substituent": "carbamoyl", "molecule": "CC(C)(C)CC(N)CC(N)=O", "product": "CC(C)(C)CC(N)[CH-]C(N)=O", "deprotonation_enthalpy_kj_per_mol": 1554}

Proton affinity:

{"substituent": "cyano", "molecule": "CC(C)(C)COC(=O)NCC#N", "product": "CC(C)(C)C[OH+]C(=O)NCC#N", "proton_affinity_kj_per_mol": 740}
{"substituent": "chloro", "molecule": "CC(C)(C)COC(=O)NCCl", "product": "CC(C)(C)C[OH+]C(=O)NCCl", "proton_affinity_kj_per_mol": 750}
{"substituent": "bromo", "molecule": "CC(C)(C)COC(=O)NCBr", "product": "CC(C)(C)C[OH+]C(=O)NCBr", "proton_affinity_kj_per_mol": 751}
{"substituent": "trifluoromethyl", "molecule": "CC(C)(C)COC(=O)NCC(F)(F)F", "product": "CC(C)(C)C[OH+]C(=O)NCC(F)(F)F", "proton_affinity_kj_per_mol": 752}
{"substituent": "fluoro", "molecule": "CC(C)(C)COC(=O)NCF", "product": "CC(C)(C)C[OH+]C(=O)NCF", "proton_affinity_kj_per_mol": 765}
{"substituent": "methylthio", "molecule": "CSCNC(=O)OCC(C)(C)C", "product": "CSCNC(=O)[OH+]CC(C)(C)C", "proton_affinity_kj_per_mol": 769}
{"substituent": "ethynyl", "molecule": "C#CCNC(=O)OCC(C)(C)C", "product": "C#CCNC(=O)[OH+]CC(C)(C)C", "proton_affinity_kj_per_mol": 772}
{"substituent": "nitro", "molecule": "CC(C)(C)COC(=O)NC[N+](=O)[O-]", "product": "CC(C)(C)C[OH+]C(=O)NC[N+](=O)[O-]", "proton_affinity_kj_per_mol": 773}
{"substituent": "carboxy", "molecule": "CC(C)(C)COC(=O)NCC(=O)O", "product": "CC(C)(C)C[OH+]C(=O)NCC(=O)O", "proton_affinity_kj_per_mol": 775}
{"substituent": "H", "molecule": "CNC(=O)OCC(C)(C)C", "product": "CNC(=O)[OH+]CC(C)(C)C", "proton_affinity_kj_per_mol": 780}
{"substituent": "vinyl", "molecule": "C=CCNC(=O)OCC(C)(C)C", "product": "C=CCNC(=O)[OH+]CC(C)(C)C", "proton_affinity_kj_per_mol": 783}
{"substituent": "mercapto", "molecule": "CC(C)(C)COC(=O)NCS", "product": "CC(C)(C)C[OH+]C(=O)NCS", "proton_affinity_kj_per_mol": 784}
{"substituent": "methyl", "molecule": "CCNC(=O)OCC(C)(C)C", "product": "CCNC(=O)[OH+]CC(C)(C)C", "proton_affinity_kj_per_mol": 784}
{"substituent": "ethyl", "molecule": "CCCNC(=O)OCC(C)(C)C", "product": "CCCNC(=O)[OH+]CC(C)(C)C", "proton_affinity_kj_per_mol": 787}
{"substituent": "isopropyl", "molecule": "CC(C)CNC(=O)OCC(C)(C)C", "product": "CC(C)CNC(=O)[OH+]CC(C)(C)C", "proton_affinity_kj_per_mol": 788}
{"substituent": "phenyl", "molecule": "CC(C)(C)COC(=O)NCc1ccccc1", "product": "CC(C)(C)C[OH+]C(=O)NCc1ccccc1", "proton_affinity_kj_per_mol": 788}
{"substituent": "dimethylamino", "molecule": "CN(C)CNC(=O)OCC(C)(C)C", "product": "CN(C)CNC(=O)[OH+]CC(C)(C)C", "proton_affinity_kj_per_mol": 788}
{"substituent": "cyclopropyl", "molecule": "CC(C)(C)COC(=O)NCC1CC1", "product": "CC(C)(C)C[OH+]C(=O)NCC1CC1", "proton_affinity_kj_per_mol": 790}
{"substituent": "tert-butyl", "molecule": "CC(C)(C)CNC(=O)OCC(C)(C)C", "product": "CC(C)(C)CNC(=O)[OH+]CC(C)(C)C", "proton_affinity_kj_per_mol": 791}
{"substituent": "hydroxy", "molecule": "CC(C)(C)COC(=O)NCO", "product": "CC(C)(C)C[OH+]C(=O)NCO", "proton_affinity_kj_per_mol": 795}
{"substituent": "formyl", "molecule": "CC(C)(C)COC(=O)NCC=O", "product": "CC(C)(C)C[OH+]C(=O)NCC=O", "proton_affinity_kj_per_mol": 804}
{"substituent": "benzyl", "molecule": "CC(C)(C)COC(=O)NCCc1ccccc1", "product": "CC(C)(C)C[OH+]C(=O)NCCc1ccccc1", "proton_affinity_kj_per_mol": 806}
{"substituent": "methoxy", "molecule": "COCNC(=O)OCC(C)(C)C", "product": "COCNC(=O)[OH+]CC(C)(C)C", "proton_affinity_kj_per_mol": 821}
{"substituent": "hydroxymethyl", "molecule": "CC(C)(C)COC(=O)NCCO", "product": "CC(C)(C)C[OH+]C(=O)NCCO", "proton_affinity_kj_per_mol": 839}